Isomers (calculated, isolated molecules, 298.15 K, ±0.2 kcal/mol)

C7H16N2O4S:

{"isomer": "CN([C@@H]1CCOC1)[C@@H](NO)S(C)(=O)=O", "relative_enthalpy_kcal_per_mol": 0.0}
{"isomer": "CN([C@@H]1CCOC1)[C@H](NO)S(C)(=O)=O", "relative_enthalpy_kcal_per_mol": 0.9}

C15H27N3O5S:

{"isomer": "CC(C)CS[C@@H]1CCCC[C@@H]1C(=O)N[C@@H]1CO[C@H](NO)[C@H]1[N+](=O)[O-]", "relative_enthalpy_kcal_per_mol": 0.0}
{"isomer": "CC(C)CS[C@@H]1CCCC[C@H]1C(=O)N[C@@H]1CO[C@@H](NO)[C@@H]1[N+](=O)[O-]", "relative_enthalpy_kcal_per_mol": 3.4}
{"isomer": "CC(C)CS[C@@H]1CCCC[C@@H]1C(=O)N[C@@H]1CO[C@@H](NO)[C@@H]1[N+](=O)[O-]", "relative_enthalpy_kcal_per_mol": 5.9}
{"isomer": "CC(C)CS[C@@H]1CCCC[C@H]1C(=O)N[C@@H]1CO[C@@H](NO)[C@H]1[N+](=O)[O-]", "relative_enthalpy_kcal_per_mol": 6.1}

C10H9NO5:

{"isomer": "O=C(/C=C(\\O)c1ccc([N+](=O)[O-])cc1)CO", "relative_enthalpy_kcal_per_mol": 0.0}
{"isomer": "O=C(/C=C(/O)c1ccc([N+](=O)[O-])cc1)CO", "relative_enthalpy_kcal_per_mol": 12.1}

C11H14BN7O5:

{"isomer": "CC(C)OB(O)c1cncnc1/N=C/ONc1nc[nH]c1[N+](=O)[O-]", "relative_enthalpy_kcal_per_mol": 0.0}
{"isomer": "CC(C)OB(O)c1cncnc1/N=C\\ONc1nc[nH]c1[N+](=O)[O-]", "relative_enthalpy_kcal_per_mol": 9.5}

C12H12O:

{"isomer": "C=C(/C=C/[C@@H]1CO1)c1ccccc1", "relative_enthalpy_kcal_per_mol": 0.0}
{"isomer": "C=C(/C=C\\[C@@H]1CO1)c1ccccc1", "relative_enthalpy_kcal_per_mol": 2.1}

C2H4BrN:

{"isomer": "C/N=C\\Br", "relative_enthalpy_kcal_per_mol": 0.0}
{"isomer": "Br[C@@H]1CN1", "relative_enthalpy_kcal_per_mol": 16.4}

C7H15NO3S:

{"isomer": "CC(C)(C)/C(CS(C)(=O)=O)=N/O", "relative_enthalpy_kcal_per_mol": 0.0}
{"isomer": "CC(C)(C)/C(CS(C)(=O)=O)=N\\O", "relative_enthalpy_kcal_per_mol": 2.0}

C2H3N5O4S:

{"isomer": "NS(=O)(=O)/C(=N\\O)c1nnon1", "relative_enthalpy_kcal_per_mol": 0.0}
{"isomer": "NS(=O)(=O)/C(=N/O)c1nnon1", "relative_enthalpy_kcal_per_mol": 0.0}